Calculated bonds broken and formed (gas phase, 298.15 K, bond dissociation enthalpies in kJ/mol, machine-learned potential, ±1.9 kJ/mol)

CS(=O)(=O)N1CC1N + chloromethane (CCl) → methane (C) + NC1CN1S(=O)(=O)CCl: ΔH 4.5 kJ/mol
  broken: H-C in CS(=O)(=O)N1CC1N 437.3, C-Cl in chloromethane (CCl) 349.7
  formed: H-C in methane (C) 438.0, C-Cl in NC1CN1S(=O)(=O)CCl 344.5

CS(=O)C1CN1CCl + ammonia (N) → NCCl + CS(=O)C1CN1: ΔH 3.6 kJ/mol
  broken: C-N in CS(=O)C1CN1CCl 335.2, N-H in ammonia (N) 448.6
  formed: C-N in NCCl 372.5, N-H in CS(=O)C1CN1 407.7

CSN1CC1 + ammonia (N) → CSN1CC1N + hydrogen ([H][H]): ΔH 51.5 kJ/mol
  broken: C-H in CSN1CC1 431.4, N-H in ammonia (N) 448.6
  formed: C-N in CSN1CC1N 393.1, H-H in hydrogen ([H][H]) 435.4

CSN1CC1S + hydrogen ([H][H]) → SC1CN1S + methane (C): ΔH -52.0 kJ/mol
  broken: S-C in CSN1CC1S 271.4, H-H in hydrogen ([H][H]) 435.4
  formed: S-H in SC1CN1S 320.8, C-H in methane (C) 438.0